# Enthalpies of isomers (calculated, gas phase, 298.15 K)

## C7H9NO3 (±2 kJ/mol)

isomer: ΔH relative to the lowest isomer listed (kJ/mol)
COC(=O)/C=C(\O)CCC#N: 0.0
CC(=O)[C@H](O)C(=O)CCC#N: 26.0
CC(=O)OC/C(O)=C/CC#N: 29.1
CC(=O)O/C=C(\O)CCC#N: 35.2
COC(=O)C/C(O)=C/CC#N: 38.8
NCC(=O)[C@H](O)c1ccco1: 89.7
N#CCC(=O)/C=C/[C@H](O)CO: 110.0
C#CC[C@H](O)C(=O)CC(N)=O: 115.5
N#C[C@H](O)/C=C\C(=O)CCO: 121.9
N#CC[C@H](O)C(=O)C[C@H]1CO1: 151.4
N#CCC(=O)C[C@H](O)[C@H]1CO1: 155.8
N#C[C@H](O)CC(=O)C[C@H]1CO1: 165.8

## C12H13NO (±1 kJ/mol)

C=CCCC(=O)/C=C/c1ccncc1: 0.0
C=CCCC(=O)/C=C\c1ccncc1: 16.5

## C15H14O (±3 kJ/mol)

C/C(=C/c1ccccc1)Oc1ccccc1: 0.0
C1=C(c2ccccc2)[C@H](c2ccco2)CC1: 22.3
C=C(/C=C/c1ccc(C)cc1)c1ccco1: 68.3
C(=C(\c1ccco1)C1CC1)/c1ccccc1: 113.1
C(=CCc1ccccc1)=CCc1ccco1: 150.2

## C11H10O2 (±2 kJ/mol)

CC(=O)c1cc2ccc(C)cc2o1: 0.0
C=Cc1cccc(/C=C/C(=O)O)c1: 21.5
OCc1ccc(-c2ccccc2)o1: 55.2
2-(4-methoxyphenyl)furan (COc1ccc(-c2ccco2)cc1): 87.7
O=C/C=C/C=C\Oc1ccccc1: 142.5
C1=CC(Oc2ccccc2)C=CO1: 147.7
C#CCC(=O)c1cccc(OC)c1: 210.9
C#C/C=C/OCOc1ccccc1: 280.3